Reaction thermochemistry, calculated (isolated molecules, 298.15 K, ±0.019 to 0.04 eV)

| reaction | type | reaction enthalpy (eV) |
| --- | --- | --- |
| CCc1ccc2ccc(C=O)cc2n1 + O[N+](=O)[O-] ⇌ CCc1ccc2c([N+](=O)[O-])cc(C=O)cc2n1 + O | nitration of the aromatic ring with nitric acid | -1.111 |
| CCc1ccc2ccc(C=O)cc2n1 + CO ⇌ CCc1ccc2ccc(C(O)OC)cc2n1 | addition of methanol to the carbonyl group | -0.338 |
| CCc1ccc2ccc(C=O)cc2n1 + NO ⇌ CCc1ccc2ccc(C=NO)cc2n1 + O | oxime formation | -0.552 |
| CCc1ccc2ccc(C=O)cc2n1 + ClCl ⇌ CCc1ccc2ccc(C=O)c(Cl)c2n1 + Cl | chlorination of the aromatic ring | -1.110 |
| FCC1CCC1 + [H][H] ⇌ CCCCCF | opening of the four-membered ring with hydrogen | -1.477 |
| FCC1CCC1 + [H][H] ⇌ CCC(C)CF | opening of the four-membered ring with hydrogen | -1.523 |
| FCC1CCC1 + ClCl ⇌ FCC1CCC1Cl + Cl | chlorination of a saturated carbon | -1.414 |
| FCC1CCC1 + C ⇌ CC1CCC1 + CF | exchange of groups with methane | 0.266 |
| C(=Cc1nnn[nH]1)c1ccccc1 + Cl ⇌ ClC(Cc1nnn[nH]1)c1ccccc1 | addition of hydrogen chloride to the C=C bond | -0.485 |
| C(=Cc1nnn[nH]1)c1ccccc1 + O ⇌ OC(Cc1ccccc1)c1nnn[nH]1 | addition of water to the C=C bond | -0.345 |
| C(=Cc1nnn[nH]1)c1ccccc1 + O[N+](=O)[O-] ⇌ O=[N+]([O-])c1ccc(C=Cc2nnn[nH]2)cc1 + O | nitration of the aromatic ring with nitric acid | -1.281 |
| C(=Cc1nnn[nH]1)c1ccccc1 + [H][H] ⇌ c1ccc(CCc2nnn[nH]2)cc1 | hydrogenation of the C=C bond | -1.159 |
| CC(N)N=O + ClCl ⇌ CC(N)(Cl)N=O + Cl | chlorination of a saturated carbon | -1.370 |
| CC(N)N=O + ClCl ⇌ NC(CCl)N=O + Cl | chlorination of a saturated carbon | -1.088 |
| CC(N)N=O + C ⇌ CC + NCN=O | exchange of groups with methane | 0.278 |
| O=[N+]([O-])C1CCCNC1 + ClCl ⇌ O=[N+]([O-])C1CCC(Cl)NC1 + Cl | chlorination of a saturated carbon | -1.521 |
| O=[N+]([O-])C1CCCNC1 + ClCl ⇌ O=[N+]([O-])C1(Cl)CCCNC1 + Cl | chlorination of a saturated carbon | -1.183 |
| O=[N+]([O-])C1CCCNC1 + 3 [H][H] ⇌ NC1CCCNC1 + 2 O | reduction of the nitro group with hydrogen | -4.458 |
| COC(=O)C1CCCC(N)C1 + ClCl ⇌ COC(=O)C1CC(N)CC(Cl)C1 + Cl | chlorination of a saturated carbon | -1.368 |
| COC(=O)C1CCCC(N)C1 + O ⇌ CO + NC1CCCC(C(=O)O)C1 | hydrolysis of the C(=O)-O bond | 0.211 |
| COC(=O)C1CCCC(N)C1 + ClCl ⇌ COC(=O)C1CCCC(N)(Cl)C1 + Cl | chlorination of a saturated carbon | -1.619 |
| COC(=O)C1CCCC(N)C1 + C ⇌ CC1CCCC(N)C1 + COC=O | exchange of groups with methane | 0.380 |
| C=C(COC=CO)[N+](=O)[O-] + C=CC=C ⇌ C=C(COC1CC=CCC1O)[N+](=O)[O-] | Diels-Alder reaction with 1,3-butadiene | -1.769 |
| C=C(COC=CO)[N+](=O)[O-] + O ⇌ O=[N+]([O-])C(CO)COC=CO | addition of water to the C=C bond | -0.505 |
| C=C(COC=CO)[N+](=O)[O-] + BrBr ⇌ C=C(COC(Br)C(O)Br)[N+](=O)[O-] | addition of bromine to the C=C bond | -1.229 |
| C=C(COC=CO)[N+](=O)[O-] + O ⇌ C=C(COCC(O)O)[N+](=O)[O-] | addition of water to the C=C bond | -0.641 |
| CCCNCC(C)(C)C + ClCl ⇌ CCC(Cl)NCC(C)(C)C + Cl | chlorination of a saturated carbon | -1.579 |
| CCCNCC(C)(C)C + C ⇌ CC + CCCNCC(C)C | exchange of groups with methane | 0.224 |
| CCCNCC(C)(C)C + ClCl ⇌ CCCNC(Cl)C(C)(C)C + Cl | chlorination of a saturated carbon | -1.583 |
| [SiH3]c1ncccc1S + O[N+](=O)[O-] ⇌ O=[N+]([O-])c1ccc(S)c([SiH3])n1 + O | nitration of the aromatic ring with nitric acid | -1.243 |
| [SiH3]c1ncccc1S + ClCl ⇌ [SiH3]c1ncc(Cl)cc1S + Cl | chlorination of the aromatic ring | -1.236 |
| [SiH3]c1ncccc1S + O[N+](=O)[O-] ⇌ O=[N+]([O-])c1ccnc([SiH3])c1S + O | nitration of the aromatic ring with nitric acid | -1.109 |
| CP(C)(=O)c1ccc(C(F)(F)F)cc1 + ClCl ⇌ CP(=O)(CCl)c1ccc(C(F)(F)F)cc1 + Cl | chlorination of a saturated carbon | -1.046 |
| CP(C)(=O)c1ccc(C(F)(F)F)cc1 + C ⇌ Cc1ccc(P(C)(C)=O)cc1 + FC(F)F | exchange of groups with methane | 0.189 |
| CP(C)(=O)c1ccc(C(F)(F)F)cc1 + ClCl ⇌ CP(C)(=O)c1ccc(C(F)(F)F)c(Cl)c1 + Cl | chlorination of the aromatic ring | -1.124 |
| CP(C)(=O)c1ccc(C(F)(F)F)cc1 + ClCl ⇌ CP(C)(=O)c1ccc(C(F)(F)F)cc1Cl + Cl | chlorination of the aromatic ring | -1.215 |
| C=Cc1ccc2ccc(SC)cc2n1 + OO ⇌ C=Cc1ccc2ccc(S(C)=O)cc2n1 + O | oxidation of the sulfur atom with hydrogen peroxide | -2.141 |
| C=Cc1ccc2ccc(SC)cc2n1 + O[N+](=O)[O-] ⇌ C=Cc1ccc2ccc(SC)c([N+](=O)[O-])c2n1 + O | nitration of the aromatic ring with nitric acid | -0.974 |
| C=Cc1ccc2ccc(SC)cc2n1 + ClCl ⇌ C=Cc1ccc2c(Cl)cc(SC)cc2n1 + Cl | chlorination of the aromatic ring | -1.261 |
| C=Cc1ccc2ccc(SC)cc2n1 + O ⇌ CSc1ccc2ccc(CCO)nc2c1 | addition of water to the C=C bond | -0.427 |
| COCOC(=O)NCC(=O)OC + C ⇌ CNC(=O)OCOC + COC(C)=O | exchange of groups with methane | 0.150 |
| COCOC(=O)NCC(=O)OC + ClCl ⇌ COC(=O)CNC(=O)OC(Cl)OC + Cl | chlorination of a saturated carbon | -1.401 |
| COCOC(=O)NCC(=O)OC + C ⇌ CCNC(=O)OCOC + COC=O | exchange of groups with methane | 0.315 |
| COCOC(=O)NCC(=O)OC + O ⇌ COC(=O)CN + COCOC(=O)O | hydrolysis of the C(=O)-N bond | 0.312 |